## Proton affinities of Cc1nnc(P(C)C)[nH]1 (computed, gas phase, 298.15 K, from a machine-learned potential, ±2 kJ/mol)

| ion formed | atom | proton affinity (kJ/mol) |
| --- | --- | --- |
| Cc1n[nH+]c(P(C)C)[nH]1 | N | 964 |
| Cc1[nH]c(P(C)C)n[nH+]1 | N | 959 |
| Cc1nnc([PH+](C)C)[nH]1 | P | 919 |